Bond dissociation enthalpies of CCC(=C=O)CB(O)O (calculated, isolated molecules, 298.15 K, ±2 kJ/mol)

bond	radicals formed	bond dissociation enthalpy (kJ/mol)
B-O	CCC(=C=O)C[B]O + [OH]	627
O-H	CCC(=C=O)CB([O])O + [H]	475
C-H	[CH2]CC(=C=O)CB(O)O + [H]	425
C-B	[CH2]C(=C=O)CC + O[B]O	386
C-C	[CH2]C + O=C=[C]CB(O)O	364
C-H	C[CH]C(=C=O)CB(O)O + [H]	363
C-C	CC[C]=C=O + [CH2]B(O)O	357
C-H	CCC(=C=O)[CH]B(O)O + [H]	342
C-C	[CH3] + [CH2]C(=C=O)CB(O)O	322